Computed reaction energies (isolated molecules, 298.15 K, machine-learned potential, ±0.7 kcal/mol):

reaction	heat of reaction (kcal/mol)	ΔG (kcal/mol)
CC(=O)NC1CN(Cc2ccccc2)CCO1 + water, O = acetic acid, CC(=O)O + NC1CN(Cc2ccccc2)CCO1	2.2	0.0
CC(=O)NC1CN(Cl)CCO1 + chlorine, ClCl = O=C(CCl)NC1CN(Cl)CCO1 + hydrogen chloride, Cl	-26.6	-25.3
CC(=O)NC1CN(N)CCO1 + water, O = acetic acid, CC(=O)O + NC1CN(N)CCO1	1.7	-0.1